A relaxed molecule: calculated positions (Å); atoms in the order of the SMILES, hydrogens last

C=C[C@@H](O/C=C/C#CC)[C@H]1CO1:

atom x y z
C1 -2.190 -0.872 -0.759
C2 -1.741 0.289 -1.227
C3 -0.295 0.609 -1.459
O4 0.586 -0.447 -1.095
C5 0.953 -0.550 0.203
C6 0.462 0.130 1.250
C7 0.977 -0.077 2.561
C8 1.394 -0.233 3.685
C9 1.905 -0.428 5.038
C10 0.020 0.884 -2.913
C11 -0.710 0.240 -3.999
O12 -0.965 1.607 -3.642
H13 -1.513 -1.675 -0.504
H14 -3.247 -1.037 -0.615
H15 -2.428 1.087 -1.482
H16 -0.027 1.502 -0.885
H17 1.735 -1.285 0.324
H18 -0.352 0.831 1.134
H19 1.851 0.498 5.607
H20 1.328 -1.184 5.568
H21 2.945 -0.749 5.014
H22 1.041 1.202 -3.092
H23 -0.220 0.107 -4.954
H24 -1.511 -0.446 -3.760